Conformers of C=C[C@H](OC)S/C=C/c1ccc([N+](=O)[O-])cc1 (calculated, gas phase, atoms numbered as in the SMILES, hydrogens last, machine-learned potential, ±0.004 eV)

| conformer | shape | relative energy (eV) |
| --- | --- | --- |
| 1 | C1-C2-C3-O4 4°; C2-C3-O4-C5 169°; C2-C3-S6-C7 63°; C3-S6-C7-C8 169°; C7-C8-C9-C10 172° | 0.000 |
| 2 | C1-C2-C3-O4 4°; C2-C3-O4-C5 169°; C2-C3-S6-C7 64°; C3-S6-C7-C8 161°; C7-C8-C9-C10 167° | 0.001 |
| 3 | C1-C2-C3-O4 143°; C2-C3-O4-C5 166°; C2-C3-S6-C7 65°; C3-S6-C7-C8 172°; C7-C8-C9-C10 -14° | 0.062 |
| 4 | C1-C2-C3-O4 -125°; C2-C3-O4-C5 167°; C2-C3-S6-C7 65°; C3-S6-C7-C8 -151°; C7-C8-C9-C10 -161° | 0.068 |
| 5 | C1-C2-C3-O4 -122°; C2-C3-O4-C5 74°; C2-C3-S6-C7 -180°; C3-S6-C7-C8 162°; C7-C8-C9-C10 -174° | 0.132 |